Reaction enthalpies from bond strengths, computed (gas phase, 298.15 K, bond dissociation enthalpies in kcal/mol, ±0.7 kcal/mol)

C=CC=C(C(=O)c1ccccc1)C1CCC1 + bromine (BrBr) -> C=CC=C(Br)C(=O)c1ccccc1 + bromocyclobutane (BrC1CCC1): ΔH -4.8 kcal/mol
  broken: C-C in C=CC=C(C(=O)c1ccccc1)C1CCC1 99.4, Br-Br in bromine (BrBr) 46.0
  formed: C-Br in C=CC=C(Br)C(=O)c1ccccc1 77.2, C-Br in bromocyclobutane (BrC1CCC1) 73.0